Computed electron affinities of radicals (isolated molecules, 298.15 K, from a machine-learned potential, ±0.4 kcal/mol)

| radical | anion | electron affinity (kcal/mol) |
| --- | --- | --- |
| C[C](F)S(C)(=O)=O | C[C-](F)S(C)(=O)=O | 43.1 |
| CC(F)CC[O] | CC(F)CC[O-] | 48.7 |
| CC(F)CCC[O] | CC(F)CCC[O-] | 48.8 |
| [CH2]S(=O)(=O)C(C)F | [CH2-]S(=O)(=O)C(C)F | 57.3 |